**Vibrations, computed (isolated molecules, harmonic)**

CC(C)[C@@H]1[C@@H](CC(=O)c2ccnc3ccccc23)C[C@@H]1Br, C18H20BrNO:

Vibrational wavenumbers, cm⁻¹: 8, 12, 25, 53, 72, 83, 106, 119, 151, 171, 184, 200, 224, 234, 247, 261, 325, 328, 356, 370, 408, 436, 455, 471, 484, 501, 527, 532, 571, 580, 603, 634, 683, 709, 745, 779, 800, 816, 826, 840, 859, 876, 891, 896, 931, 938, 964, 972, 979, 979, 987, 1006, 1014, 1039, 1041, 1062, 1082, 1095, 1121, 1133, 1155, 1164, 1175, 1193, 1209, 1214, 1234, 1239, 1241, 1260, 1267, 1276, 1284, 1302, 1311, 1320, 1329, 1361, 1384, 1391, 1403, 1407, 1420, 1423, 1456, 1477, 1485, 1492, 1498, 1500, 1511, 1517, 1548, 1611, 1627, 1661, 1743, 2998, 3024, 3026, 3045, 3052, 3056, 3063, 3096, 3102, 3108, 3114, 3114, 3130, 3141, 3165, 3187, 3200, 3201, 3213, 3233
Zero-point energy: 892.1 kJ/mol
Entropy at 298.15 K (vibrations below 60 cm^-1 counted as 60): 604.8 J/(mol K)
Rotational constants (GHz): 0.387, 0.143, 0.129

CC(C)[C@@H]1[C@@H](CC(=O)c2ccnc3ccccc23)C[C@H]1Br, C18H20BrNO:

Vibrational wavenumbers, cm⁻¹: 9, 17, 44, 50, 61, 70, 102, 120, 146, 171, 186, 198, 226, 235, 248, 261, 292, 324, 342, 367, 401, 406, 444, 460, 472, 493, 502, 528, 547, 576, 608, 649, 666, 735, 755, 777, 802, 826, 828, 849, 853, 877, 890, 902, 931, 942, 963, 970, 977, 979, 988, 1008, 1016, 1040, 1055, 1082, 1092, 1103, 1125, 1134, 1152, 1158, 1161, 1183, 1195, 1207, 1238, 1240, 1249, 1249, 1262, 1269, 1290, 1296, 1328, 1330, 1345, 1358, 1388, 1396, 1404, 1415, 1423, 1425, 1455, 1457, 1492, 1493, 1498, 1499, 1511, 1516, 1548, 1611, 1627, 1660, 1744, 3003, 3025, 3028, 3030, 3032, 3063, 3067, 3078, 3098, 3104, 3108, 3110, 3118, 3147, 3166, 3187, 3200, 3209, 3213, 3240
Zero-point energy: 891.3 kJ/mol
Entropy at 298.15 K (vibrations below 60 cm^-1 counted as 60): 612.6 J/(mol K)
Rotational constants (GHz): 0.473, 0.100, 0.089

CC(C)[C@@H]1[C@H](CC(=O)c2ccnc3ccccc23)C[C@@H]1Br, C18H20BrNO:

Vibrational wavenumbers, cm⁻¹: 8, 19, 42, 60, 88, 102, 110, 127, 141, 172, 188, 213, 219, 228, 246, 267, 286, 311, 366, 378, 403, 410, 460, 472, 488, 506, 509, 535, 572, 580, 602, 642, 667, 735, 753, 776, 801, 822, 827, 850, 864, 872, 890, 897, 932, 934, 960, 964, 972, 980, 987, 998, 1006, 1027, 1040, 1051, 1080, 1103, 1116, 1128, 1156, 1161, 1177, 1184, 1192, 1222, 1230, 1238, 1250, 1261, 1268, 1275, 1291, 1294, 1308, 1330, 1345, 1352, 1390, 1403, 1404, 1408, 1423, 1426, 1452, 1457, 1479, 1494, 1497, 1498, 1512, 1518, 1548, 1612, 1628, 1660, 1743, 3007, 3027, 3029, 3036, 3042, 3072, 3086, 3099, 3102, 3104, 3113, 3119, 3134, 3141, 3165, 3186, 3200, 3205, 3213, 3238
Zero-point energy: 892.3 kJ/mol
Entropy at 298.15 K (vibrations below 60 cm^-1 counted as 60): 602.4 J/(mol K)
Rotational constants (GHz): 0.505, 0.117, 0.110

O=C(CCc1ccccc1)Nc1cccc(F)c1, C15H14FNO:

Vibrational wavenumbers, cm⁻¹: 14, 30, 36, 46, 77, 93, 159, 176, 240, 271, 295, 334, 352, 373, 411, 452, 460, 499, 523, 538, 559, 576, 614, 628, 664, 695, 714, 743, 760, 773, 783, 785, 863, 881, 897, 903, 934, 955, 979, 986, 990, 1004, 1007, 1018, 1019, 1031, 1050, 1100, 1103, 1147, 1170, 1174, 1191, 1200, 1210, 1233, 1276, 1287, 1312, 1328, 1347, 1355, 1368, 1373, 1480, 1487, 1489, 1500, 1522, 1533, 1571, 1631, 1653, 1654, 1662, 1760, 3053, 3054, 3106, 3127, 3163, 3175, 3175, 3186, 3197, 3201, 3208, 3225, 3259, 3609
Zero-point energy: 676.2 kJ/mol
Entropy at 298.15 K (vibrations below 60 cm^-1 counted as 60): 522.4 J/(mol K)
Rotational constants (GHz): 0.677, 0.296, 0.232

CS(=O)(=O)NCBr, C2H6BrNO2S:

Vibrational wavenumbers, cm⁻¹: 54, 90, 208, 214, 255, 338, 352, 456, 496, 527, 528, 594, 744, 815, 948, 991, 993, 1147, 1200, 1233, 1289, 1366, 1405, 1452, 1461, 1469, 1495, 3066, 3134, 3170, 3182, 3215, 3605
Zero-point energy: 248.2 kJ/mol
Entropy at 298.15 K (vibrations below 60 cm^-1 counted as 60): 383.1 J/(mol K)
Rotational constants (GHz): 3.572, 0.716, 0.685

COC/C=N\OC(=O)CC1CC1, C8H13NO3:

Vibrational wavenumbers, cm⁻¹: 21, 54, 73, 76, 92, 109, 139, 142, 220, 234, 267, 349, 371, 444, 481, 520, 553, 559, 740, 778, 814, 846, 853, 865, 910, 960, 986, 1011, 1020, 1048, 1053, 1077, 1086, 1134, 1155, 1176, 1181, 1190, 1201, 1232, 1244, 1254, 1271, 1302, 1358, 1407, 1439, 1452, 1476, 1481, 1499, 1501, 1519, 1522, 1708, 1836, 2993, 3002, 3025, 3059, 3061, 3099, 3143, 3149, 3151, 3184, 3195, 3230, 3244
Zero-point energy: 543.2 kJ/mol
Entropy at 298.15 K (vibrations below 60 cm^-1 counted as 60): 484.0 J/(mol K)
Rotational constants (GHz): 3.263, 0.304, 0.286